## Electron affinities of radicals (computed, gas phase, 298.15 K, ±0.02 eV)

| radical | anion | electron affinity (eV) |
| --- | --- | --- |
| C=CC=CC(=O)[CH]F | C=CC=CC(=O)[CH-]F | 2.092 |
| O=Cc1nccc([S])n1 | O=Cc1nccc([S-])n1 | 3.451 |